**Calculated conformers of NCC(=O)Nc1cccc(N)c1 (gas phase, atoms numbered as in the SMILES, hydrogens last, machine-learned potential, ±0.1 kcal/mol)**

conformer: shape, ΔE (kcal/mol)
1: H13-N1-C2-C3 152°; N1-C2-C3-O4 166°; C2-C3-N5-C6 -180°; C3-N5-C6-C7 -179°; C9-C10-N11-H21 158°; hydrogen bond N5-H···N1 2.10 Å, 0.00
2: H13-N1-C2-C3 90°; N1-C2-C3-O4 -167°; C2-C3-N5-C6 177°; C3-N5-C6-C7 5°; C9-C10-N11-H21 -26°; hydrogen bond N5-H···N1 2.10 Å, 0.84
3: H13-N1-C2-C3 59°; N1-C2-C3-O4 0°; C2-C3-N5-C6 -179°; C3-N5-C6-C7 0°; C9-C10-N11-H21 -26°, 3.34
4: H13-N1-C2-C3 -65°; N1-C2-C3-O4 -178°; C2-C3-N5-C6 -180°; C3-N5-C6-C7 -178°; C9-C10-N11-H21 159°, 3.57